Enthalpies of isomers, calculated (gas phase, 298.15 K)

C7H14BNO3 (±0.2 kcal/mol):

isomer,enthalpy above the lowest of these (kcal/mol)
CC(C)(C)[C@H]1NC(=O)[C@H]1B(O)O,1.5
CC(C)(C)[C@H]1NC(=O)[C@@H]1B(O)O,0.0

C8H17NS (±0.2 kcal/mol):

isomer,enthalpy above the lowest of these (kcal/mol)
CN(C)[C@H]1CCC[C@H](S)C1,0.0
CN(C)[C@H]1CCC[C@@H](S)C1,0.1

C16H17N3OS (±0.9 kcal/mol):

isomer,enthalpy above the lowest of these (kcal/mol)
CC(=O)c1cccc2c1[C@H](N(C)Cc1ncccn1)CS2,29.3
O=C(CS)c1ccc2c(n1)[C@H](Cc1cccnn1)CCC2,36.0
O=C(N[C@H]1C[C@@H]2CCC[C@@H]2S1)c1ncnc2ccccc12,0.0

C12H17N5O (±0.3 kcal/mol):

isomer,enthalpy above the lowest of these (kcal/mol)
C(=N/c1nnno1)/[C@H]1NC[C@H]2C[C@H]3CCC[C@@H]3[C@H]21,4.6
C(=N\c1nnno1)/[C@H]1NC[C@H]2C[C@H]3CCC[C@H]3[C@H]21,0.0
C(=N\c1nnno1)/[C@H]1NC[C@H]2C[C@@H]3CCC[C@@H]3[C@@H]21,4.0
C(=N/c1nnno1)/[C@H]1NC[C@@H]2C[C@@H]3CCC[C@H]3[C@H]21,24.2

C6H15NO2 (±0.4 kcal/mol):

isomer,enthalpy above the lowest of these (kcal/mol)
COC(C)(OC)N(C)C,28.2
CN(C)COCCCO,26.1
CO[C@H](CO)CN(C)C,31.1
COC[C@H](CN)CCO,21.4
COCC[C@H](N)CCO,19.1
CC(C)COCOCN,16.9
COC[C@H](CO)CCN,20.8
CC(C)[C@H](O)[C@@H](O)CN,2.9
CO[C@](C)(O)CN(C)C,18.2
NCC(CCO)CCO,13.7
CC(C)C[C@](N)(O)CO,0.0
COC(CN(C)C)OC,37.2

C17H29NO (±0.3 kcal/mol):

isomer,enthalpy above the lowest of these (kcal/mol)
C1CC[C@H]2CCO[C@H]2[C@@H](CN[C@@H]2C[C@H]3CC[C@H]32)CC1,4.3
C1CC[C@H]2CCO[C@H]2[C@H](CN[C@H]2C[C@@H]3CC[C@@H]32)CC1,1.0
C1CC[C@H]2CCO[C@H]2[C@H](CN[C@H]2C[C@H]3CC[C@H]32)CC1,0.0